Interaction energies of C=C[C@@H](Br)CC and c1ccccc1, Br···C, computed (gas phase, molecules kept rigid in the shapes that they have in contact, zero with the same shapes far apart, ±0.004 eV)

distance (Å),energy (eV)
3.38,-0.125
3.58,-0.203
3.78,-0.222
3.98,-0.210
4.18,-0.187
4.48,-0.147
4.78,-0.112
5.28,-0.070
5.78,-0.045
6.78,-0.020
7.78,-0.010
9.78,-0.003